## Computed proton affinities (gas phase, 298.15 K, ±2 kJ/mol)

### COC1CC(c2ccccc2)CO1

ion formed: atom; proton affinity (kJ/mol)
COC1CC(c2ccccc2)C[OH+]1: O; 845
C[OH+]C1CC(c2ccccc2)CO1: O; 836

### COC1CCOC1

COC1CC[OH+]C1: O; 836
C[OH+]C1CCOC1: O; 826

### COC1COC(Br)C1

C[OH+]C1COC(Br)C1: O; 829
COC1C[OH+]C(Br)C1: O; 789

### COC1COC(C#N)C1

COC1COC(C#[NH+])C1: N; 819
C[OH+]C1COC(C#N)C1: O; 807
COC1C[OH+]C(C#N)C1: O; 778